Calculated positions (Å) and forces (eV/Å, ±0.009), distorted molecules. Atoms in the order of the SMILES, hydrogens last

CC#CCC(=O)C(=O)CB(O)O

Energy above the relaxed shape: 3.155 eV

atom x y z Fx Fy Fz
C1 3.543 -1.778 -1.164 -0.007 0.000 0.011
C2 2.111 -1.566 -1.347 0.034 -0.005 0.008
C3 0.926 -1.416 -1.510 0.006 -0.007 0.001
C4 -0.505 -1.168 -1.669 -0.056 -0.071 0.065
C5 -0.877 0.054 -0.862 -0.029 0.378 -0.218
O6 -1.230 1.099 -1.363 0.276 -0.359 0.026
C7 -0.815 -0.095 0.668 -0.433 -0.446 -0.169
O8 -0.979 -1.198 1.138 0.053 0.231 0.061
C9 -0.620 1.150 1.471 3.736 -2.041 0.695
B10 -1.777 1.827 1.986 -4.274 3.627 -11.291
O11 -2.657 2.498 0.627 1.825 -1.440 2.797
O12 -2.495 2.212 2.910 -1.417 0.422 5.508
H13 3.903 -2.551 -1.840 0.000 -0.002 -0.001
H14 3.757 -2.092 -0.144 0.003 -0.002 -0.006
H15 4.098 -0.864 -1.365 0.002 0.005 -0.003
H16 -1.073 -2.019 -1.291 0.008 -0.024 -0.029
H17 -0.766 -0.983 -2.709 -0.002 0.014 0.030
H18 -0.191 0.853 2.427 1.158 -0.681 -0.037
H19 0.082 1.804 0.949 -0.347 0.194 0.180
H20 -2.239 2.275 -0.213 0.042 0.016 0.365
H21 -1.992 1.806 3.614 -0.574 0.190 2.007

CP(C)CC(=O)C(=O)C[S@](C)=O

Energy above the relaxed shape: 1.301 eV

atom x y z Fx Fy Fz
C1 2.064 -0.304 3.111 3.425 -1.153 -1.921
P2 2.455 0.099 1.269 0.976 -0.822 1.591
C3 2.485 -1.650 0.614 0.677 1.172 -2.708
C4 0.802 0.617 0.859 -1.947 -1.079 -1.604
C5 0.623 0.829 -0.636 1.165 -0.172 -0.815
O6 1.499 0.624 -1.495 -2.199 0.491 1.645
C7 -0.768 1.415 -1.050 0.862 -0.723 -2.843
O8 -1.350 2.241 -0.420 -0.354 0.359 0.817
C9 -1.291 0.920 -2.503 1.543 -1.520 4.521
S10 -2.107 -0.653 -2.034 0.156 -1.130 -1.014
C11 -3.605 -0.019 -1.301 3.297 3.392 2.170
O12 -1.291 -1.289 -0.956 -0.159 0.583 -0.002
H13 1.261 -0.983 3.193 -0.835 -0.838 0.155
H14 3.062 -0.767 3.473 -1.790 0.653 -0.217
H15 1.878 0.587 3.617 -0.266 1.461 0.952
H16 2.640 -1.585 -0.598 -0.342 -0.256 3.081
H17 1.544 -2.131 0.820 -0.273 -0.428 0.051
H18 3.339 -2.168 1.069 -0.327 0.060 -0.218
H19 0.461 1.508 1.339 0.093 0.816 0.485
H20 0.004 -0.133 1.127 0.691 0.381 -0.219
H21 -1.990 1.565 -2.857 -1.832 1.922 -1.227
H22 -0.443 0.709 -3.100 0.574 -0.269 -0.780
H23 -4.147 0.499 -2.033 -0.913 0.630 -1.024
H24 -3.247 0.751 -0.453 -1.033 -1.648 -1.742
H25 -4.105 -0.802 -0.868 -1.186 -1.880 0.866